**Calculated bond strengths (gas phase, 298.15 K, ±0.6 kcal/mol)**

NC(=O)c1cc(Cl)cc([N+](=O)[O-])c1

bond,radicals formed,bond dissociation enthalpy (kcal/mol)
C-N,NC(=O)c1c[c]cc(Cl)c1 + O=[N+][O-],71.8
C-Cl,NC(=O)c1c[c]cc([N+](=O)[O-])c1 + [Cl],96.0
C-N,[NH2] + O=[C]c1cc(Cl)cc([N+](=O)[O-])c1,99.8
C-C,N[C]=O + O=[N+]([O-])c1c[c]cc(Cl)c1,100.4
N-H,[NH]C(=O)c1cc(Cl)cc([N+](=O)[O-])c1 + [H],111.5
C-H,NC(=O)c1[c]c(Cl)cc([N+](=O)[O-])c1 + [H],113.9
C-H,NC(=O)c1[c]c([N+](=O)[O-])cc(Cl)c1 + [H],114.2
C-H,NC(=O)c1cc(Cl)[c]c([N+](=O)[O-])c1 + [H],117.6

NC(=O)c1cc(F)cc(C=O)c1

bond,radicals formed,bond dissociation enthalpy (kcal/mol)
C-H,NC(=O)c1cc(F)cc([C]=O)c1 + [H],91.5
C-C,NC(=O)c1c[c]cc(F)c1 + [CH]=O,98.9
C-N,[NH2] + O=[C]c1cc(F)cc(C=O)c1,99.3
C-C,N[C]=O + O=Cc1c[c]cc(F)c1,100.6
N-H,[NH]C(=O)c1cc(F)cc(C=O)c1 + [H],111.2
C-H,NC(=O)c1[c]c(C=O)cc(F)c1 + [H],113.1
C-H,NC(=O)c1[c]c(F)cc(C=O)c1 + [H],114.0
C-H,NC(=O)c1cc(F)[c]c(C=O)c1 + [H],116.3
C-F,NC(=O)c1c[c]cc(C=O)c1 + [F],126.0

NC(=O)c1cc(N)cc(C2CC2)c1

bond,radicals formed,bond dissociation enthalpy (kcal/mol)
N-H,[NH]c1cc(C(N)=O)cc(C2CC2)c1 + [H],91.7
C-N,[NH2] + Nc1cc([C]=O)cc(C2CC2)c1,97.8
C-H,NC(=O)c1cc(N)cc([C]2CC2)c1 + [H],97.8
C-C,N[C]=O + Nc1c[c]cc(C2CC2)c1,100.8
C-N,NC(=O)c1c[c]cc(C2CC2)c1 + [NH2],104.3
C-H,NC(=O)c1cc(N)cc(C2[CH]C2)c1 + [H],108.2
N-H,[NH]C(=O)c1cc(N)cc(C2CC2)c1 + [H],110.4
C-H,NC(=O)c1[c]c(C2CC2)cc(N)c1 + [H],111.4
C-H,NC(=O)c1[c]c(N)cc(C2CC2)c1 + [H],112.3
C-C,NC(=O)c1c[c]cc(N)c1 + [CH]1CC1,112.6
C-H,NC(=O)c1cc(N)[c]c(C2CC2)c1 + [H],112.9